## Electron affinities of radicals, computed (gas phase, 298.15 K, from a machine-learned potential, ±2 kJ/mol)

radical: anion, electron affinity (kJ/mol)
Cc1cc(N[NH])ccc1C=NO: Cc1cc(N[NH-])ccc1C=NO, 102.9
Cc1cc([N]N)ccc1C=NO: Cc1cc([N-]N)ccc1C=NO, 157.4
Cc1cc(NN)ccc1C=N[O]: Cc1cc(NN)ccc1C=N[O-], 173.4
Cc1cc([N]C=O)cc(C(F)(F)CC[Si](C)(C)C)c1OC(F)(F)F: Cc1cc([N-]C=O)cc(C(F)(F)CC[Si](C)(C)C)c1OC(F)(F)F, 311.0